## Geometry, computed (gas phase, Å, at the energy minimum)

26
C10H12ClFO2
C -2.744 -1.639 1.596
C 1.529 -0.718 -0.891
H -1.094 -1.425 -0.469
H -1.266 1.925 1.415
C 0.364 0.045 -0.988
C -0.877 -0.188 1.239
H -1.745 0.198 -0.667
C 1.553 1.616 -2.406
O 0.037 -1.117 1.758
F -0.250 1.236 3.013
C 2.696 0.841 -2.288
Cl 4.147 1.333 -3.095
H 1.524 -1.620 -0.295
H 3.595 -0.917 -1.459
H -3.121 -1.753 0.578
H 0.176 -0.881 2.682
H 0.458 1.502 1.153
O -2.159 -0.362 1.794
H -2.034 -2.436 1.813
H -3.578 -1.701 2.288
H -0.502 1.810 -1.847
H 1.570 2.519 -2.998
C -0.471 1.218 1.643
C 2.695 -0.326 -1.535
C -0.898 -0.370 -0.281
C 0.394 1.209 -1.753
SMILES: CO[C@](O)(CF)Cc1ccc(Cl)cc1

29
C9H15ClN2O2
H 0.871 0.302 -2.982
H 1.462 2.650 -3.245
C -0.773 -1.764 0.860
C 1.086 2.273 -2.304
O -2.504 1.530 2.844
Cl 1.550 -1.948 -1.345
H 0.076 1.228 -0.163
C 0.211 0.413 -0.881
H -1.814 0.467 -1.579
C -1.751 -0.817 0.168
N -1.911 0.399 2.260
H 1.294 -1.870 1.480
H -1.175 -2.079 1.822
C 0.599 -1.136 1.077
H 0.520 -0.314 1.790
H 3.532 -0.256 1.522
C -2.231 0.311 1.032
H -2.645 -1.384 -0.112
H 2.796 0.501 -0.781
C 0.758 0.991 -2.153
H -0.665 -2.654 0.238
H -1.011 -1.075 -1.839
N 2.387 0.183 0.091
O 3.375 -0.666 0.669
H -2.879 1.067 0.588
C -1.140 -0.261 -1.124
H -2.195 1.481 3.751
C 1.191 -0.551 -0.193
H 0.986 2.978 -1.489
SMILES: C=C[C@H]1C[C@H](/C=N/O)CC[C@]1(Cl)NO

29
C9H15ClN2O2
H 2.447 -1.451 -1.472
H 0.990 1.470 4.354
O -1.493 -0.425 -3.116
C -0.605 -0.159 2.456
H -2.097 1.067 -0.372
H 0.398 -0.068 -2.778
H -1.502 -1.835 0.397
C -1.622 -1.030 -0.328
C -0.749 0.736 1.259
H 0.446 1.586 -0.304
H 2.643 1.552 -0.884
N -0.451 -0.034 -2.225
Cl -0.019 -2.665 -1.752
H -2.050 0.356 -3.147
H 3.807 0.498 -1.850
H -0.941 1.741 1.638
H -1.061 -1.142 2.470
C -0.339 -0.957 -1.140
C 0.547 0.793 0.439
H -2.825 0.194 0.968
C 0.857 -0.527 -0.269
H 1.379 1.050 1.093
C 2.896 0.577 -1.275
C 2.139 -0.499 -1.057
H -2.438 -1.315 -0.989
N 0.014 0.113 3.539
C -1.914 0.292 0.374
H 0.957 -1.314 0.485
O 0.588 1.396 3.486
SMILES: C=C[C@H]1C[C@H](/C=N\O)CC[C@@]1(Cl)NO

27
C11H13NS2
C -1.163 -1.019 1.904
C 0.783 -0.276 -1.219
C 0.382 0.730 1.014
C -0.305 3.326 -1.049
H 2.088 -1.503 0.835
C 0.116 1.693 -2.589
C -0.097 0.696 -0.428
C 0.620 -1.693 -0.716
C 1.018 -1.713 0.768
C -1.797 -2.154 1.614
C 0.278 -0.680 1.627
C -0.075 1.949 -1.250
H 1.250 -2.386 -1.274
H 1.825 0.040 -1.100
N -0.289 4.086 -2.133
H -0.417 -2.005 -0.848
H -1.312 -2.975 1.105
H -2.833 -2.292 1.886
S 0.390 0.015 -2.991
H 1.420 1.073 1.044
H -1.719 -0.239 2.417
H 0.872 -2.712 1.181
H -0.485 3.803 -0.096
H -1.122 0.301 -0.443
S 0.007 3.146 -3.461
H 0.778 -0.642 2.600
H -0.210 1.433 1.603
SMILES: C=C[C@H]1CC[C@H]2Sc3sncc3[C@@H]2C1

27
C11H13NS2
C -0.111 -0.111 0.868
H -1.313 2.486 -1.101
H -3.065 2.538 2.813
H -0.781 2.411 1.994
C 1.380 -2.018 -0.118
H -0.573 -0.743 1.628
H -2.002 0.412 0.008
C -2.807 1.892 1.987
C 0.357 -0.940 -0.317
H -3.604 1.309 1.543
C -0.545 1.797 -0.747
C 1.711 -2.963 0.874
C -0.007 0.964 -1.915
S 3.206 -3.523 -0.969
S 1.834 -1.124 -2.564
H 0.748 0.383 1.334
H 0.268 2.410 -0.346
N 2.666 -3.826 0.564
H 0.446 1.616 -2.662
C 2.153 -2.218 -1.239
H 1.258 -3.036 1.854
C -1.123 0.942 0.391
H -0.525 -1.399 -0.786
C -1.559 1.812 1.528
H 1.809 0.531 -0.864
C 0.999 -0.018 -1.356
H -0.820 0.418 -2.401
SMILES: C=C[C@H]1CC[C@@H]2Sc3sncc3[C@H]2C1